# Conformers, calculated (gas phase, atoms numbered as in the SMILES, hydrogens last, ±0.1 kcal/mol)

## C=CCCOC(=N)CCCO

{"conformer": "1", "shape": "C1-C2-C3-C4 -122°; C2-C3-C4-O5 65°; C3-C4-O5-C6 -174°; C4-O5-C6-N7 -1°; O5-C6-C8-C9 -63°", "delta_e_kcal_per_mol": 0.00}
{"conformer": "2", "shape": "C1-C2-C3-C4 -117°; C2-C3-C4-O5 -176°; C3-C4-O5-C6 179°; C4-O5-C6-N7 -1°; O5-C6-C8-C9 165°; hydrogen bond O11-H···N7 1.88 Å", "delta_e_kcal_per_mol": 0.65}
{"conformer": "3", "shape": "C1-C2-C3-C4 -122°; C2-C3-C4-O5 65°; C3-C4-O5-C6 -178°; C4-O5-C6-N7 -1°; O5-C6-C8-C9 -66°", "delta_e_kcal_per_mol": 0.85}
{"conformer": "4", "shape": "C1-C2-C3-C4 -116°; C2-C3-C4-O5 -179°; C3-C4-O5-C6 83°; C4-O5-C6-N7 -2°; O5-C6-C8-C9 -73°", "delta_e_kcal_per_mol": 0.92}
{"conformer": "5", "shape": "C1-C2-C3-C4 -1°; C2-C3-C4-O5 69°; C3-C4-O5-C6 178°; C4-O5-C6-N7 2°; O5-C6-C8-C9 85°", "delta_e_kcal_per_mol": 1.03}

## Fc1cc(S)on1

{"conformer": "1", "shape": "C3-C4-S5-H9 180°", "delta_e_kcal_per_mol": 0.00}
{"conformer": "2", "shape": "C3-C4-S5-H9 1°", "delta_e_kcal_per_mol": 0.81}

## C[C@H](c1nn[nH]n1)c1nc(/C=N/c2c[nH]cn2)ccc1C(=O)O

{"conformer": "1", "shape": "C1-C2-C3-N4 -172°; C1-C2-C8-N9 27°; N9-C10-C11-N12 -179°; C11-N12-C13-C14 180°; C19-C20-C21-O22 -152°", "delta_e_kcal_per_mol": 0.00}
{"conformer": "2", "shape": "C1-C2-C3-N4 -156°; C1-C2-C8-N9 -95°; N9-C10-C11-N12 -180°; C11-N12-C13-C14 -179°; C19-C20-C21-O22 155°", "delta_e_kcal_per_mol": 0.32}
{"conformer": "3", "shape": "C1-C2-C3-N4 27°; C1-C2-C8-N9 -98°; N9-C10-C11-N12 180°; C11-N12-C13-C14 180°; C19-C20-C21-O22 160°", "delta_e_kcal_per_mol": 0.94}
{"conformer": "4", "shape": "C1-C2-C3-N4 21°; C1-C2-C8-N9 -90°; N9-C10-C11-N12 179°; C11-N12-C13-C14 179°; C19-C20-C21-O22 -31°", "delta_e_kcal_per_mol": 1.48}
{"conformer": "5", "shape": "C1-C2-C3-N4 -56°; C1-C2-C8-N9 11°; N9-C10-C11-N12 178°; C11-N12-C13-C14 177°; C19-C20-C21-O22 36°", "delta_e_kcal_per_mol": 1.67}

## COC[SiH2]CO

{"conformer": "1", "shape": "C1-O2-C3-Si4 -179°; O2-C3-Si4-C5 -44°; C3-Si4-C5-O6 61°; Si4-C5-O6-H16 -46°; hydrogen bond O6-H···O2 2.01 Å", "delta_e_kcal_per_mol": 0.00}
{"conformer": "2", "shape": "C1-O2-C3-Si4 177°; O2-C3-Si4-C5 34°; C3-Si4-C5-O6 36°; Si4-C5-O6-H16 -61°; hydrogen bond O6-H···O2 2.09 Å", "delta_e_kcal_per_mol": 0.51}
{"conformer": "3", "shape": "C1-O2-C3-Si4 -178°; O2-C3-Si4-C5 61°; C3-Si4-C5-O6 60°; Si4-C5-O6-H16 -176°", "delta_e_kcal_per_mol": 1.55}
{"conformer": "4", "shape": "C1-O2-C3-Si4 179°; O2-C3-Si4-C5 53°; C3-Si4-C5-O6 176°; Si4-C5-O6-H16 174°", "delta_e_kcal_per_mol": 2.26}

## C(#C[C@]12CCCCCC[C@H]1CC2)CSc1nnco1

{"conformer": "1", "shape": "C1-C13-S14-C15 -178°; C13-S14-C15-N16 1°", "delta_e_kcal_per_mol": 0.00}
{"conformer": "2", "shape": "C1-C13-S14-C15 180°; C13-S14-C15-N16 0°", "delta_e_kcal_per_mol": 0.16}
{"conformer": "3", "shape": "C1-C13-S14-C15 -69°; C13-S14-C15-N16 -8°", "delta_e_kcal_per_mol": 0.21}
{"conformer": "4", "shape": "C1-C13-S14-C15 -66°; C13-S14-C15-N16 -13°", "delta_e_kcal_per_mol": 0.22}
{"conformer": "5", "shape": "C1-C13-S14-C15 47°; C13-S14-C15-N16 -126°", "delta_e_kcal_per_mol": 1.36}

## COC(=O)/C(=C/OC(F)(F)F)C1CC1

{"conformer": "1", "shape": "C1-O2-C3-O4 0°; O2-C3-C5-C6 -2°; C5-C6-O7-C8 178°; C6-O7-C8-F9 180°; C3-C5-C12-C13 37°", "delta_e_kcal_per_mol": 0.00}
{"conformer": "2", "shape": "C1-O2-C3-O4 0°; O2-C3-C5-C6 1°; C5-C6-O7-C8 -176°; C6-O7-C8-F9 -60°; C3-C5-C12-C13 -144°", "delta_e_kcal_per_mol": 1.08}
{"conformer": "3", "shape": "C1-O2-C3-O4 0°; O2-C3-C5-C6 -171°; C5-C6-O7-C8 179°; C6-O7-C8-F9 60°; C3-C5-C12-C13 69°", "delta_e_kcal_per_mol": 1.24}